# Computed enthalpies of isomers (gas phase, 298.15 K)

## C11H16ClFN4O2 (±0.013 eV)

isomer: relative enthalpy (eV)
- CC(C)[C@@]1(/N=C(\Cl)c2nonc2F)CC[C@@H](NO)C1: 0.000
- CC(C)[C@@]1(/N=C(\Cl)c2nonc2F)CC[C@H](NO)C1: 0.024
- CC(C)[C@@]1(/N=C(/Cl)c2nonc2F)CC[C@H](NO)C1: 0.185
- CC(C)[C@@]1(/N=C(/Cl)c2nonc2F)CC[C@@H](NO)C1: 0.233

## C9H19N (±0.009 eV)

- CC[C@@H]1CC[C@H](N(C)C)C1: 0.000
- CC[C@@H]1CC[C@@H](N(C)C)C1: 0.002

## C9H15ClN2O (±0.01 eV)

- NC(=O)[C@@H]1CCC[C@@H]2CNC[C@@]21Cl: 0.000
- NC(=O)[C@@H]1CCC[C@@H]2CNC[C@]21Cl: 0.061
- NC(=O)[C@@H]1CCC[C@H]2CNC[C@]21Cl: 0.062
- NC(=O)[C@@H]1CCC[C@H]2CNC[C@@]21Cl: 0.122

## C15H20N4O3S2 (±0.04 eV)

- CS(=O)(=O)[C@@H]1CC[C@@H](Cc2ncn[nH]2)[C@H](Nc2ccccc2S)O1: 0.000
- NC(=O)c1ccc(CO[C@@H]2NS[C@H]3[C@@H](/C=N/O)[C@H](S)CC[C@H]32)cn1: 1.053
- CCc1nnc(OC)nc1S(=O)(=O)Nc1cccc(CCSC)c1: 1.200